# Reaction energies, computed (isolated molecules, 298.15 K, ±1.5 to 5 kJ/mol)

reaction	type	ΔH (kJ/mol)
COCN(C=O)CS(C)(=O)=O + ClCl (chlorine) ⇌ COCN(C=O)CS(=O)(=O)CCl + Cl (hydrogen chloride)	chlorination of a saturated carbon	-90.7
COCN(C=O)CS(C)(=O)=O + ClCl (chlorine) ⇌ COC(Cl)N(C=O)CS(C)(=O)=O + Cl (hydrogen chloride)	chlorination of a saturated carbon	-124.2
COCN(C=O)CS(C)(=O)=O + OO (hydrogen peroxide) ⇌ COCN(CS(C)(=O)=O)C(=O)O + O (water)	oxidation of the C(=O)-H group with hydrogen peroxide	-342.4
COCN(C=O)CS(C)(=O)=O + O (water) ⇌ COCNCS(C)(=O)=O + O=CO (formic acid)	hydrolysis of the C(=O)-N bond	32.1
CON1CCC(C(C)=O)CC1=O + ClCl (chlorine) ⇌ CON1CCC(C(C)=O)C(Cl)C1=O + Cl (hydrogen chloride)	chlorination of a saturated carbon	-113.6
CON1CCC(C(C)=O)CC1=O + [H][H] (hydrogen) ⇌ CON1CCC(C(C)O)CC1=O	hydrogenation of the C=O bond	-58.1
CON1CCC(C(C)=O)CC1=O + CN (methylamine) ⇌ CN=C(C)C1CCN(OC)C(=O)C1 + O (water)	imine formation with methylamine	-5.4
CON1CCC(C(C)=O)CC1=O + C (methane) ⇌ CC=O (acetaldehyde) + CON1CCC(C)CC1=O	exchange of groups with methane	32.1
CON1CCC(C(C)=O)CC1=O + ClCl (chlorine) ⇌ CON1CCC(C(=O)CCl)CC1=O + Cl (hydrogen chloride)	chlorination of a saturated carbon	-103.6
CON1CCC(C(C)=O)CC1=O + CO (methanol) ⇌ CON1CCC(C(C)(O)OC)CC1=O	addition of methanol to the carbonyl group	-37.9
CON1CCC(C(C)=O)CC1=O + O (water) ⇌ CON1CCC(C(C)(O)O)CC1=O	hydration of the carbonyl group	-24.2
CON1CCC(C(C)=O)CC1=O + NO (hydroxylamine) ⇌ CON1CCC(C(C)=NO)CC1=O + O (water)	oxime formation	-46.1
C[Si](C)(C)C1(CO)CCCO1 + ClCl (chlorine) ⇌ C[Si](C)(C)C1(C(O)Cl)CCCO1 + Cl (hydrogen chloride)	chlorination of a saturated carbon	-143.1
C[Si](C)(C)C1(CO)CCCO1 ⇌ C[Si](C)(C)C1(C=O)CCCO1 + [H][H] (hydrogen)	loss of hydrogen from the alcohol	70.4
C[Si](C)(C)C1(CO)CCCO1 + C (methane) ⇌ CC1([Si](C)(C)C)CCCO1 + CO (methanol)	exchange of groups with methane	33.1
C[Si](C)(C)C1(CO)CCCO1 + ClCl (chlorine) ⇌ C[Si](C)(C)C1(CO)CC(Cl)CO1 + Cl (hydrogen chloride)	chlorination of a saturated carbon	-124.8
CC(O)(C#N)C(F)F + C (methane) ⇌ CC(C)(O)C#N + FCF	exchange of groups with methane	17.3
CC(O)(C#N)C(F)F ⇌ C=C(C#N)C(F)F + O (water)	loss of water	49.4
CC(O)(C#N)C(F)F + O (water) ⇌ CC(O)(C(N)=O)C(F)F	addition of water to the C≡N bond	-104.1
CC(O)(C#N)C(F)F + ClCl (chlorine) ⇌ N#CC(O)(CCl)C(F)F + Cl (hydrogen chloride)	chlorination of a saturated carbon	-100.9
CC(O)(C#N)C(F)F ⇌ CC(C#N)=C(F)F + O (water)	loss of water	51.0
CC(O)(C#N)C(F)F + ClCl (chlorine) ⇌ CC(O)(C#N)C(F)(F)Cl + Cl (hydrogen chloride)	chlorination of a saturated carbon	-117.7
CC(O)(C#N)C(F)F + C (methane) ⇌ CC (ethane) + N#CC(O)C(F)F	exchange of groups with methane	35.2
C#CC=O (formylacetylene) + C (methane) ⇌ C#CC (propyne) + C=O (formaldehyde)	exchange of groups with methane	17.2
C#CC=O (formylacetylene) + CO (methanol) ⇌ C#CC(O)OC	addition of methanol to the carbonyl group	-46.1
C#CC=O (formylacetylene) + O (water) ⇌ C#CC(O)O	hydration of the carbonyl group	-25.4
C#CC=O (formylacetylene) + [H][H] (hydrogen) ⇌ C#CCO (hydroxymethylacetylene)	hydrogenation of the C=O bond	-81.4
C#CC=O (formylacetylene) + NO (hydroxylamine) ⇌ C#CC=NO + O (water)	oxime formation	-67.4
C#CC=O (formylacetylene) + [H][H] (hydrogen) ⇌ C=CC=O (acrolein)	hydrogenation of the C#C bond to C=C	-198.4
C#CC=O (formylacetylene) + C#N (hydrogen cyanide) ⇌ C#CC(O)C#N	addition of hydrogen cyanide to the carbonyl group	-45.7
C#CC=O (formylacetylene) + CN (methylamine) ⇌ C#CC=NC + O (water)	imine formation with methylamine	-32.3
O=C1C(OC(F)(F)F)CCC1c1ccc(F)cc1 + O[N+](=O)[O-] (nitric acid) ⇌ O=C1C(OC(F)(F)F)CCC1c1ccc(F)c([N+](=O)[O-])c1 + O (water)	nitration of the aromatic ring with nitric acid	-97.6
O=C1C(OC(F)(F)F)CCC1c1ccc(F)cc1 + ClCl (chlorine) ⇌ O=C1C(OC(F)(F)F)CCC1c1ccc(F)c(Cl)c1 + Cl (hydrogen chloride)	chlorination of the aromatic ring	-111.1
O=C1C(OC(F)(F)F)CCC1c1ccc(F)cc1 + CN (methylamine) ⇌ CN=C1C(OC(F)(F)F)CCC1c1ccc(F)cc1 + O (water)	imine formation with methylamine	-18.5
O=C1C(OC(F)(F)F)CCC1c1ccc(F)cc1 + C#N (hydrogen cyanide) ⇌ N#CC1(O)C(OC(F)(F)F)CCC1c1ccc(F)cc1	addition of hydrogen cyanide to the carbonyl group	-51.7
O=C1C(OC(F)(F)F)CCC1c1ccc(F)cc1 + ClCl (chlorine) ⇌ O=C1C(c2ccc(F)cc2)CC(Cl)C1OC(F)(F)F + Cl (hydrogen chloride)	chlorination of a saturated carbon	-120.7
O=C1C(OC(F)(F)F)CCC1c1ccc(F)cc1 + ClCl (chlorine) ⇌ O=C1C(OC(F)(F)F)CCC1c1ccc(F)cc1Cl + Cl (hydrogen chloride)	chlorination of the aromatic ring	-123.1
O=C1C(OC(F)(F)F)CCC1c1ccc(F)cc1 + O[N+](=O)[O-] (nitric acid) ⇌ O=C1C(OC(F)(F)F)CCC1c1ccc(F)cc1[N+](=O)[O-] + O (water)	nitration of the aromatic ring with nitric acid	-111.2
O=C1C(OC(F)(F)F)CCC1c1ccc(F)cc1 + ClCl (chlorine) ⇌ O=C1C(OC(F)(F)F)CC(Cl)C1c1ccc(F)cc1 + Cl (hydrogen chloride)	chlorination of a saturated carbon	-121.7
CN(C=CCC(=O)O)CCCO + CN (methylamine) ⇌ CNC(=O)CC=CN(C)CCCO + O (water)	condensation of the acid with methylamine	-12.2
CN(C=CCC(=O)O)CCCO + C (methane) ⇌ CCCN(C)C=CCC(=O)O + CO (methanol)	exchange of groups with methane	39.3
CN(C=CCC(=O)O)CCCO + Br (hydrogen bromide) ⇌ CN(CCCO)CC(Br)CC(=O)O	addition of hydrogen bromide to the C=C bond	-35.4
CN(C=CCC(=O)O)CCCO + [H][H] (hydrogen) ⇌ CN(CCCO)CCCC(=O)O	hydrogenation of the C=C bond	-102.5
CN(C=CCC(=O)O)CCCO + BrBr (bromine) ⇌ CN(CCCO)C(Br)C(Br)CC(=O)O	addition of bromine to the C=C bond	-100.1
CN(C=CCC(=O)O)CCCO + CO (methanol) ⇌ COC(=O)CC=CN(C)CCCO + O (water)	esterification with methanol	-10.5
CN(C=CCC(=O)O)CCCO + ClCl (chlorine) ⇌ CN(C=CCC(=O)O)CC(Cl)CO + Cl (hydrogen chloride)	chlorination of a saturated carbon	-124.1
CN(C=CCC(=O)O)CCCO + Br (hydrogen bromide) ⇌ CN(CCCO)C(Br)CCC(=O)O	addition of hydrogen bromide to the C=C bond	-71.7